# Computed heats of reaction (gas phase, 298.15 K, ±2 kJ/mol)

reaction: type; ΔH (kJ/mol); Gibbs energy of reaction (kJ/mol)
O=P(O)(O)OCCO = C=COP(=O)(O)O + O (water): loss of water; 53.7; -1.0
O=P(O)(O)OCCO + ClCl (chlorine) = O=P(O)(O)OC(Cl)CO + Cl (hydrogen chloride): chlorination of a saturated carbon; -113.6; -113.5
O=P(O)(O)OCCO + C (methane) = CCOP(=O)(O)O + CO (methanol): exchange of groups with methane; 38.7; 22.1
O=P(O)(O)OCCO + ClCl (chlorine) = O=P(O)(O)OCC(O)Cl + Cl (hydrogen chloride): chlorination of a saturated carbon; -132.8; -130.9
O=P(O)(O)OCCO = O=CCOP(=O)(O)O + [H][H] (hydrogen): loss of hydrogen from the alcohol; 87.3; 49.5
O=P(O)(O)OCCO + O (water) = O=P(O)(O)O (phosphoric acid) + OCCO (ethylene glycol): hydrolysis of the phosphate; 26.0; 15.7
O=P(O)(O)OCCO + C (methane) = CCO (ethanol) + COP(=O)(O)O (methyl phosphate): exchange of groups with methane; 40.1; 22.6